## Reaction thermochemistry (calculated, isolated molecules, 298.15 K, ±0.6 kcal/mol)

| reaction | ΔH (kcal/mol) | ΔG (kcal/mol) |
| --- | --- | --- |
| CN1CCC(F)CC1 + ClCl -> FC1CCN(CCl)CC1 + Cl | -33.9 | -33.5 |
| CN1CCC(F)CC1 + ClCl -> CN1CCC(F)C(Cl)C1 + Cl | -29.5 | -29.1 |
| O=CN1CCCCC1 + ClCl -> O=CN1CCCCC1Cl + Cl | -32.5 | -31.8 |
| O=CN1CCCCC1 + ClCl -> O=CN1CCC(Cl)CC1 + Cl | -31.3 | -30.6 |
| O=CN1CCCCC1 + OO -> O=C(O)N1CCCCC1 + O | -81.9 | -80.5 |
| CC(=O)C(O)C(N)=O + [H][H] -> CC(O)C(O)C(N)=O | -14.2 | -4.8 |
| CC(=O)C(O)C(N)=O + CO -> COC(C)(O)C(O)C(N)=O | -10.5 | 3.5 |
| CC(=O)C(O)C(N)=O + NO -> CC(=NO)C(O)C(N)=O + O | -10.1 | -7.8 |
| CC(=O)C(O)C(N)=O + C#N -> CC(O)(C#N)C(O)C(N)=O | -9.7 | 2.2 |
| CC(=O)C(O)C(N)=O + CN -> CN=C(C)C(O)C(N)=O + O | -2.2 | -1.4 |
| CC(=O)C(O)C(N)=O + O -> CC(=O)C(O)C(=O)O + N | 4.5 | 4.8 |
| CC(=O)C(O)C(N)=O + ClCl -> NC(=O)C(O)C(=O)CCl + Cl | -23.4 | -22.2 |
| CC(=O)C(O)C(N)=O + ClCl -> CC(=O)C(O)(Cl)C(N)=O + Cl | -29.1 | -28.0 |
| COCCCOC + C -> CCCOC + COC | 6.1 | 4.2 |
| COCCCOC + ClCl -> COCCC(Cl)OC + Cl | -35.1 | -34.8 |
| COCCCOC + ClCl -> COCCCOCCl + Cl | -32.5 | -32.0 |
| COCCCOC + C -> 2 CCOC | 2.8 | 0.4 |
| Sc1ccc(Br)s1 + O[N+](=O)[O-] -> O=[N+]([O-])c1cc(Br)sc1S + O | -27.3 | -25.4 |
| Sc1ccc(Br)s1 + ClCl -> Sc1sc(Br)cc1Cl + Cl | -27.0 | -26.7 |
| Sc1ccc(Br)s1 + O[N+](=O)[O-] -> O=[N+]([O-])c1cc(S)sc1Br + O | -24.1 | -22.8 |
| Sc1ccc(Br)s1 + ClCl -> Sc1cc(Cl)c(Br)s1 + Cl | -26.8 | -26.4 |
| CC(C)(CN)CO + C -> CC + CC(CN)CO | 5.3 | 3.8 |
| CC(C)(CN)CO -> CC(C)(C=O)CN + [H][H] | 18.8 | 9.4 |
| CC(C)(CN)CO + ClCl -> CC(C)(CN)C(O)Cl + Cl | -35.8 | -34.9 |
| CC(C)(CN)CO + C -> CC(C)CN + CCO | 8.1 | 4.8 |
| CC(C)(CN)CO + ClCl -> CC(CN)(CO)CCl + Cl | -26.7 | -26.8 |
| CC(=O)NCC=CCN + ClCl -> CC(=O)NC(Cl)C=CCN + Cl | -30.6 | -30.9 |
| CC(=O)NCC=CCN + O -> CC(=O)NCC(O)CCN | -15.7 | -4.2 |
| CC(=O)NCC=CCN + Cl -> CC(=O)NCC(Cl)CCN | -17.4 | -7.1 |
| CC(=O)NCC=CCN + Br -> CC(=O)NCC(Br)CCN | -19.5 | -9.0 |
| CC(=O)NCC=CCN + Cl -> CC(=O)NCCC(Cl)CN | -17.8 | -6.5 |
| CC(=O)NCC=CCN + C -> CC=CCNC(C)=O + CN | 4.3 | 1.3 |
| CC(=O)NCC=CCN + O -> CC(=O)NCCC(O)CN | -13.3 | -2.3 |
| CC(=O)NCC=CCN + O -> CC(=O)O + NCC=CCN | 5.8 | 4.2 |
| ON=Cc1nnc(O)o1 + C -> C=NO + Cc1nnc(O)o1 | 2.8 | 0.7 |
| ON=Cc1nnc(O)o1 + [H][H] -> ONCc1nnc(O)o1 | -14.7 | -6.5 |
| Brc1nnsn1 + Cl -> Clc1nnsn1 + Br | 0.8 | 0.8 |
| C=CCC#CCC(N)=O + Br -> NC(=O)CC#CCCCBr | -18.9 | -7.4 |
| C=CCC#CCC(N)=O + ClCl -> C=CC(Cl)C#CCC(N)=O + Cl | -26.5 | -25.9 |
| C=CCC#CCC(N)=O + Cl -> CC(Cl)CC#CCC(N)=O | -18.8 | -7.6 |
| C=CCC#CCC(N)=O + ClCl -> C=CCC#CC(Cl)C(N)=O + Cl | -23.2 | -22.5 |
| C=CCC#CCC(N)=O + BrBr -> NC(=O)CC#CCC(Br)CBr | -30.8 | -18.6 |
| C=CCC#CCC(N)=O + O -> C=CCC#CCC(=O)O + N | 3.3 | 3.5 |
| C=CCC#CCC(N)=O + C=CC=C -> NC(=O)CC#CCC1CC=CCC1 | -40.6 | -25.5 |
| C=CCC#CCC(N)=O + O -> CC(O)CC#CCC(N)=O | -14.3 | -2.3 |
| COc1[nH]nnc1O + ClCl -> Oc1nn[nH]c1OCCl + Cl | -29.9 | -29.0 |